Calculated tautomeric equilibria (isolated molecules, 298.15 K, from a machine-learned potential, ±0.5 kcal/mol)

tautomer A: tautomer B | ΔH (A to B) (kcal/mol) | ΔG (A to B) (kcal/mol) | B at equilibrium (%)
- CC=C1N=CC=C(OC(C)=O)N1: CCc1nccc(OC(C)=O)n1 | -26.0 | -25.5 | >99
- CC=C1N=C(OC(C)=O)C=CN1: CCc1nccc(OC(C)=O)n1 | -22.0 | -21.4 | >99
- C=C(O)OC1=CC=NC(=CC)N1: CCc1nccc(OC(C)=O)n1 | -49.8 | -49.9 | >99
- C=C(O)Oc1ccnc(CC)n1: CCc1nccc(OC(C)=O)n1 | -19.7 | -20.7 | >99